Bond lengths and angles, calculated (gas phase, atoms numbered as in the SMILES, hydrogens last)

**C#C[C@H]1N[C@@H]1C(F)F**

bond	length (Å)
C1#C2	1.205
C2-C3	1.439
C3-N4	1.476
N4-C5	1.460
C5-C6	1.491
C6-F7	1.356
C6-F8	1.358
C5-C3	1.483

angle	value (degrees)
C1-C2-C3	178.7
C2-C3-N4	119.3
C2-C3-C5	118.7
N4-C3-C5	59.1
C3-N4-C5	60.7
N4-C5-C6	114.0
N4-C5-C3	60.2
C6-C5-C3	119.2
C5-C6-F7	109.9
C5-C6-F8	110.0
F7-C6-F8	107.0

**C#C[C@H]1N[C@H]1[C@H]1CO1**

bond	length (Å)
C1#C2	1.205
C2-C3	1.440
C3-N4	1.481
N4-C5	1.460
C5-C6	1.493
C6-C7	1.462
C7-O8	1.433
C5-C3	1.486
O8-C6	1.425

angle	value (degrees)
C1-C2-C3	179.2
C2-C3-N4	120.0
C2-C3-C5	120.0
N4-C3-C5	58.9
C3-N4-C5	60.7
N4-C5-C6	118.8
N4-C5-C3	60.4
C6-C5-C3	120.5
C5-C6-C7	119.8
C5-C6-O8	116.0
C7-C6-O8	59.5
C6-C7-O8	58.9
C7-O8-C6	61.6

**C#C[C@H]1N[C@H]1[C@@H]1CO1**

bond	length (Å)
C1#C2	1.206
C2-C3	1.440
C3-N4	1.480
N4-C5	1.466
C5-C6	1.483
C6-C7	1.462
C7-O8	1.431
C5-C3	1.489
O8-C6	1.427

angle	value (degrees)
C1-C2-C3	179.1
C2-C3-N4	119.2
C2-C3-C5	120.1
N4-C3-C5	59.2
C3-N4-C5	60.7
N4-C5-C6	119.6
N4-C5-C3	60.1
C6-C5-C3	120.5
C5-C6-C7	120.3
C5-C6-O8	115.3
C7-C6-O8	59.4
C6-C7-O8	59.1
C7-O8-C6	61.5